**Reaction thermochemistry, calculated (isolated molecules, 298.15 K, machine-learned potential, ±0.7 kcal/mol)**

reaction,heat of reaction (kcal/mol)
C#CCC(=O)c1cccc(Cl)c1 + ClCl (chlorine) ⇌ C#CC(Cl)C(=O)c1cccc(Cl)c1 + Cl (hydrogen chloride),-23.4
C#CCC(=O)c1cccc(Cl)c1 + ClCl (chlorine) ⇌ C#CCC(=O)c1cc(Cl)cc(Cl)c1 + Cl (hydrogen chloride),-28.1
C#CCC(=O)c1cccc(Cl)c1 + [H][H] (hydrogen) ⇌ C=CCC(=O)c1cccc(Cl)c1,-41.4
C#CCC(=O)c1cccc(Cl)c1 + ClCl (chlorine) ⇌ C#CCC(=O)c1cc(Cl)ccc1Cl + Cl (hydrogen chloride),-24.9
C#CCC(=O)c1cccc(Cl)c1 + O (water) ⇌ C#CCC(O)(O)c1cccc(Cl)c1,-6.1
C#CCC(=O)c1cccc(Cl)c1 + C#N (hydrogen cyanide) ⇌ C#CCC(O)(C#N)c1cccc(Cl)c1,-9.6
C#CCC(=O)c1cccc(Cl)c1 + CO (methanol) ⇌ C#CCC(O)(OC)c1cccc(Cl)c1,-10.5
C#CCC(=O)c1cccc(Cl)c1 + [H][H] (hydrogen) ⇌ C#CCC(O)c1cccc(Cl)c1,-15.7
O=CC1CCCC([N+](=O)[O-])O1 + C (methane) ⇌ C=O (formaldehyde) + CC1CCCC([N+](=O)[O-])O1,6.7
O=CC1CCCC([N+](=O)[O-])O1 + ClCl (chlorine) ⇌ O=CC1OC([N+](=O)[O-])CCC1Cl + Cl (hydrogen chloride),-29.1
O=CC1CCCC([N+](=O)[O-])O1 + 3 [H][H] (hydrogen) ⇌ NC1CCCC(C=O)O1 + 2 O (water),-109.8
O=CC1CCCC([N+](=O)[O-])O1 + OO (hydrogen peroxide) ⇌ O=C(O)C1CCCC([N+](=O)[O-])O1 + O (water),-86.7
O=CC1CCCC([N+](=O)[O-])O1 + CO (methanol) ⇌ COC(O)C1CCCC([N+](=O)[O-])O1,-12.2
O=CC1CCCC([N+](=O)[O-])O1 + [H][H] (hydrogen) ⇌ O=[N+]([O-])C1CCCC(CO)O1,-20.8
O=CC1CCCC([N+](=O)[O-])O1 + NO (hydroxylamine) ⇌ O=[N+]([O-])C1CCCC(C=NO)O1 + O (water),-13.2
O=CC1CCCC([N+](=O)[O-])O1 + O (water) ⇌ O=[N+]([O-])C1CCCC(C(O)O)O1,-8.7
N#CC1CCC(C2CO2)CC1 + O (water) ⇌ N#CC1CCC(C(O)CO)CC1,-20.1
N#CC1CCC(C2CO2)CC1 + ClCl (chlorine) ⇌ N#CC1CCC(C2(Cl)CO2)CC1 + Cl (hydrogen chloride),-31.7
N#CC1CCC(C2CO2)CC1 + ClCl (chlorine) ⇌ N#CC1CCC(C2CO2)CC1Cl + Cl (hydrogen chloride),-29.8
N#CC1CCC(C2CO2)CC1 + C (methane) ⇌ C#N (hydrogen cyanide) + CC1CCC(C2CO2)CC1,9.5
N#CC1CCC(C2CO2)CC1 + O (water) ⇌ NC(=O)C1CCC(C2CO2)CC1,-16.4